Enthalpies of homolysis of CP(C)C1C=CCC=C1, computed (gas phase, 298.15 K, from a machine-learned potential, ±2 kJ/mol)

bond: radicals formed | enthalpy of homolysis (kJ/mol)
C-P: [CH3] (methyl radical) + C[P]C1C=CCC=C1 | 309.1
C-P: C[P]C + [CH]1C=CCC=C1 | 206.1
C-H: [CH2]P(C)C1C=CCC=C1 + [H] (hydrogen atom) | 404.9
C-H: CP(C)[C]1C=CCC=C1 + [H] (hydrogen atom) | 317.2
C-H: CP(C)C1[C]=CCC=C1 + [H] (hydrogen atom) | 462.3
C-H: CP(C)C1C=[C]CC=C1 + [H] (hydrogen atom) | 458.9
C-H: CP(C)C1C=C[CH]C=C1 + [H] (hydrogen atom) | 311.7